Distorted molecules, calculated positions (Å), relaxed positions (Å), forces (eV/Å, ±0.009) and work on the way back, half of force times distance (eV). Atoms in the order of the SMILES, hydrogens last

**Cc1ccc(CCCC(F)(F)F)cc1**

atom x y z x0 y0 z0 Fx Fy Fz work
C1 1.32 3.30 1.99 1.35 3.45 1.97 -1.03 6.72 -3.35 0.52
C2 1.18 2.16 1.21 1.20 2.19 1.16 -1.29 1.41 -5.52 0.15
C3 1.34 1.01 1.71 1.40 0.94 1.75 1.07 -8.12 3.80 0.39
C4 1.26 -0.22 0.96 1.29 -0.22 1.00 1.00 2.55 3.98 0.09
C5 1.06 -0.21 -0.31 0.98 -0.18 -0.36 -1.38 -1.64 -5.78 0.18
C6 0.95 -1.53 -1.13 0.82 -1.45 -1.15 -7.75 6.47 -2.18 0.78
C7 -0.64 -2.32 -0.68 -0.46 -2.21 -0.79 6.50 1.62 -4.59 0.93
C8 -1.68 -1.39 -1.04 -1.71 -1.40 -1.07 -0.27 1.03 -1.91 0.03
C9 -2.80 -2.23 -0.74 -2.97 -2.14 -0.74 -7.55 3.13 0.24 0.78
F10 -4.11 -1.35 -0.99 -4.06 -1.40 -0.99 2.49 -1.59 -0.10 0.10
F11 -3.10 -3.30 -1.51 -3.09 -3.27 -1.45 1.27 0.98 1.60 0.07
F12 -2.97 -2.36 0.57 -3.02 -2.49 0.56 0.44 -1.75 -0.31 0.10
C13 0.77 1.01 -0.95 0.78 1.07 -0.94 0.45 1.88 -2.23 0.05
C14 0.98 2.19 -0.24 0.89 2.24 -0.19 -1.36 -0.14 1.33 0.09
H15 0.69 4.29 1.49 0.74 4.25 1.56 1.72 -2.68 1.42 0.15
H16 1.14 3.31 2.97 1.06 3.29 3.01 -1.25 -0.66 3.64 0.13
H17 2.33 3.57 1.91 2.39 3.79 1.97 1.57 0.98 -0.15 0.15
H18 1.60 0.84 2.78 1.64 0.88 2.80 -0.45 0.50 -0.85 -0.01
H19 1.43 -1.12 1.42 1.45 -1.18 1.48 0.40 -1.73 1.30 0.09
H20 1.60 -2.21 -0.97 1.68 -2.10 -0.98 4.61 -4.30 0.81 -0.06
H21 0.78 -1.14 -2.27 0.80 -1.21 -2.22 0.81 -1.54 2.52 0.12
H22 -0.49 -3.07 -1.45 -0.49 -3.14 -1.35 -0.56 -0.81 0.97 0.08
H23 -0.36 -2.46 0.30 -0.43 -2.48 0.27 -0.36 -0.99 2.23 -0.01
H24 -1.62 -0.45 -0.47 -1.71 -0.48 -0.49 -0.67 -0.49 0.06 0.04
H25 -1.81 -1.12 -2.13 -1.77 -1.12 -2.13 0.78 -0.43 1.10 0.02
H26 0.48 1.10 -2.11 0.53 1.14 -2.00 0.74 -0.39 2.78 0.16
H27 0.75 3.19 -0.58 0.73 3.20 -0.67 0.07 0.00 -0.80 0.04

Sum of the work: 5.16 eV. Energy above the relaxed shape: 5.53 eV

**CC(=O)C[C@@H](O)/C=C\C(=O)CC#N**

atom x y z x0 y0 z0 Fx Fy Fz work
C1 -3.56 0.98 -0.03 -3.56 0.98 -0.03 0.02 0.01 -0.01 0.00
C2 -2.71 -0.25 -0.10 -2.71 -0.25 -0.10 0.00 0.00 0.01 0.00
O3 -3.11 -1.33 0.30 -3.11 -1.33 0.30 -0.01 -0.01 0.01 0.00
C4 -1.33 -0.09 -0.69 -1.33 -0.09 -0.69 0.02 0.04 -0.06 0.00
C5 -0.43 -1.29 -0.39 -0.43 -1.29 -0.39 -0.03 -0.21 -0.34 0.00
O6 -0.93 -2.46 -1.01 -0.93 -2.46 -1.01 -0.07 -0.02 0.04 0.00
C7 0.94 -1.08 -0.95 0.94 -1.08 -0.95 0.80 -1.85 -3.49 0.00
C8 1.94 -0.36 -0.42 1.94 -0.36 -0.42 0.11 -0.18 -0.33 0.00
C9 1.84 0.35 0.87 1.84 0.35 0.87 -0.10 -0.01 0.04 0.00
O10 0.81 0.51 1.49 0.81 0.51 1.49 0.02 0.01 0.01 0.00
C11 3.16 0.87 1.46 3.16 0.87 1.46 0.00 -0.01 -0.04 0.00
C12 3.96 1.61 0.49 3.96 1.61 0.49 0.00 0.00 0.01 0.00
N13 4.57 2.18 -0.30 4.57 2.18 -0.30 0.01 0.00 -0.01 0.00
H14 -3.57 1.49 -1.00 -3.57 1.49 -1.00 0.00 0.00 -0.01 0.00
H15 -3.13 1.67 0.69 -3.13 1.67 0.69 0.00 0.00 0.00 0.00
H16 -4.57 0.73 0.26 -4.57 0.73 0.26 -0.01 -0.01 0.00 0.00
H17 -0.88 0.83 -0.31 -0.88 0.83 -0.31 -0.01 -0.01 0.01 0.00
H18 -1.44 0.02 -1.77 -1.44 0.02 -1.77 0.01 -0.01 0.03 0.00
H19 -0.39 -1.42 0.69 -0.39 -1.42 0.69 0.08 0.00 0.00 0.00
H20 -1.80 -2.61 -0.62 -1.80 -2.61 -0.62 -0.01 0.00 0.01 0.00
H21 1.17 -1.75 -2.16 1.12 -1.60 -1.88 -0.82 2.23 4.07 0.76
H22 2.88 -0.30 -0.94 2.88 -0.30 -0.94 -0.02 0.02 0.02 0.00
H23 3.73 0.02 1.82 3.73 0.02 1.82 0.00 0.00 0.00 0.00
H24 2.92 1.51 2.31 2.92 1.51 2.31 -0.01 0.00 0.01 0.00

Sum of the work: 0.76 eV. Energy above the relaxed shape: 1.03 eV

**C=C[C@@H](COC)N/C=C\c1ccc(N)cc1**

atom x y z x0 y0 z0 Fx Fy Fz work
C1 -0.45 -4.64 -1.03 -0.45 -4.65 -1.02 -1.00 -0.01 1.03 0.01
C2 0.35 -3.62 -0.71 0.33 -3.60 -0.74 -0.89 -0.37 -0.16 0.01
C3 -0.04 -2.51 0.19 -0.07 -2.49 0.18 -1.26 1.12 -0.22 0.03
C4 0.79 -2.54 1.45 0.81 -2.52 1.42 1.48 0.18 0.00 0.02
O5 0.47 -1.44 2.26 0.47 -1.42 2.24 -1.09 0.34 -0.77 0.01
C6 1.26 -1.34 3.39 1.28 -1.35 3.38 1.25 0.41 0.87 0.01
N7 0.15 -1.19 -0.46 0.13 -1.20 -0.46 0.02 -0.79 -0.06 0.00
C8 -0.68 -0.90 -1.57 -0.69 -0.91 -1.55 0.52 -2.36 1.37 0.02
C9 -1.08 0.29 -1.94 -1.07 0.30 -1.98 -1.08 1.80 -2.30 0.05
C10 -0.74 1.61 -1.44 -0.74 1.60 -1.39 0.88 -0.39 1.04 0.03
C11 -1.62 2.67 -1.54 -1.64 2.66 -1.52 -1.19 0.24 -0.16 0.01
C12 -1.35 3.89 -0.95 -1.37 3.91 -0.98 -1.49 0.75 -1.14 0.04
C13 -0.18 4.16 -0.27 -0.18 4.15 -0.30 0.31 -0.35 -0.34 0.01
N14 0.05 5.39 0.29 0.07 5.39 0.30 -0.02 2.23 0.03 0.00
C15 0.76 3.15 -0.18 0.74 3.10 -0.18 -1.37 -2.84 -1.18 0.08
C16 0.46 1.85 -0.74 0.46 1.85 -0.72 0.85 1.29 0.45 0.00
H17 -0.13 -5.46 -1.65 -0.12 -5.44 -1.67 0.16 -0.02 -0.24 0.00
H18 -1.48 -4.76 -0.58 -1.45 -4.73 -0.60 1.16 0.32 -0.55 0.03
H19 1.31 -3.53 -1.13 1.32 -3.52 -1.17 0.83 -0.07 -0.38 0.01
H20 -1.11 -2.62 0.47 -1.11 -2.63 0.50 0.45 -0.07 0.00 0.00
H21 0.63 -3.49 1.98 0.65 -3.47 1.96 0.17 0.18 -0.13 0.00
H22 1.88 -2.43 1.13 1.86 -2.46 1.13 -0.90 -0.40 0.37 0.01
H23 2.33 -1.23 3.12 2.33 -1.24 3.11 -0.30 0.08 -0.04 0.00
H24 1.21 -2.25 3.99 1.17 -2.24 4.01 -0.20 -0.01 0.33 0.01
H25 0.98 -0.44 3.98 0.97 -0.47 3.95 -0.05 -0.81 -0.54 0.02
H26 0.15 -0.46 0.24 0.15 -0.46 0.23 -0.01 0.04 0.00 0.00
H27 -1.03 -1.81 -2.08 -1.01 -1.79 -2.10 0.25 0.58 0.10 0.01
H28 -1.70 0.33 -2.86 -1.72 0.31 -2.85 0.24 -0.24 0.67 0.00
H29 -2.60 2.49 -2.06 -2.57 2.50 -2.05 0.99 0.34 0.45 0.02
H30 -2.07 4.73 -1.12 -2.09 4.71 -1.08 0.55 -0.71 0.36 0.01
H31 1.04 5.62 0.45 1.05 5.60 0.41 -0.60 -0.20 -0.13 0.00
H32 -0.44 6.18 -0.18 -0.41 6.16 -0.14 0.64 -1.08 0.64 0.03
H33 1.65 3.25 0.36 1.68 3.27 0.33 1.18 0.37 0.57 0.01
H34 1.23 1.07 -0.70 1.22 1.08 -0.65 -0.50 0.47 0.07 0.01

Sum of the work: 0.51 eV. Energy above the relaxed shape: 0.52 eV